## Reaction thermochemistry, computed (isolated molecules, 298.15 K, machine-learned potential, ±0.8 kcal/mol)

reaction                                                                                                             heat of reaction (kcal/mol)
FC(F)(F)c1cccc2c(Cl)c(Br)[nH]c12 + Cl (hydrogen chloride) = FC(F)(F)c1cccc2cc(Br)[nH]c12 + ClCl (chlorine)           26.4
FC(F)(F)c1cccc2cc(Cl)[nH]c12 + Br (hydrogen bromide) = FC(F)(F)c1cccc2cc(Br)[nH]c12 + Cl (hydrogen chloride)         -1.0
O=[N+]([O-])c1c(Br)[nH]c2c(C(F)(F)F)cccc12 + O (water) = FC(F)(F)c1cccc2cc(Br)[nH]c12 + O[N+](=O)[O-] (nitric acid)  26.5
FC(F)(F)c1c(Cl)ccc2cc(Br)[nH]c12 + Cl (hydrogen chloride) = FC(F)(F)c1cccc2cc(Br)[nH]c12 + ClCl (chlorine)           25.8
O=[N+]([O-])c1ccc2cc(Br)[nH]c2c1C(F)(F)F + O (water) = FC(F)(F)c1cccc2cc(Br)[nH]c12 + O[N+](=O)[O-] (nitric acid)    22.7
Cc1cccc2cc(Cl)[nH]c12 + FC(F)F (fluoroform) = FC(F)(F)c1cccc2cc(Cl)[nH]c12 + C (methane)                             -4.9
FC(F)(F)c1cccc2c(Cl)c(Cl)[nH]c12 + Cl (hydrogen chloride) = FC(F)(F)c1cccc2cc(Cl)[nH]c12 + ClCl (chlorine)           26.2
O=[N+]([O-])c1ccc2cc(Cl)[nH]c2c1C(F)(F)F + O (water) = FC(F)(F)c1cccc2cc(Cl)[nH]c12 + O[N+](=O)[O-] (nitric acid)    22.7
FC(F)(F)c1c(Cl)ccc2cc(Cl)[nH]c12 + Cl (hydrogen chloride) = FC(F)(F)c1cccc2cc(Cl)[nH]c12 + ClCl (chlorine)           25.8
O=[N+]([O-])c1ccc(C(F)(F)F)c2[nH]c(Cl)cc12 + O (water) = FC(F)(F)c1cccc2cc(Cl)[nH]c12 + O[N+](=O)[O-] (nitric acid)  29.0
O=[N+]([O-])c1ccc(-c2ccccc2)c2[nH]c(F)cc12 + O (water) = Fc1cc2cccc(-c3ccccc3)c2[nH]1 + O[N+](=O)[O-] (nitric acid)  31.4
Fc1cc2cccc(-c3ccccc3Cl)c2[nH]1 + Cl (hydrogen chloride) = Fc1cc2cccc(-c3ccccc3)c2[nH]1 + ClCl (chlorine)             28.5
Fc1[nH]c2c(-c3ccccc3)cccc2c1Cl + Cl (hydrogen chloride) = Fc1cc2cccc(-c3ccccc3)c2[nH]1 + ClCl (chlorine)             25.4
O=[N+]([O-])c1cc(-c2ccccc2)c2[nH]c(F)cc2c1 + O (water) = Fc1cc2cccc(-c3ccccc3)c2[nH]1 + O[N+](=O)[O-] (nitric acid)  32.0
O=[N+]([O-])c1ccc2cc(F)[nH]c2c1Cl + O (water) = Fc1cc2cccc(Cl)c2[nH]1 + O[N+](=O)[O-] (nitric acid)                  24.5
O=[N+]([O-])c1cc(Cl)c2[nH]c(F)cc2c1 + O (water) = Fc1cc2cccc(Cl)c2[nH]1 + O[N+](=O)[O-] (nitric acid)                30.5
Fc1cc2ccc(Cl)c(Cl)c2[nH]1 + Cl (hydrogen chloride) = Fc1cc2cccc(Cl)c2[nH]1 + ClCl (chlorine)                         27.2
Fc1cc2c(Cl)ccc(Cl)c2[nH]1 + Cl (hydrogen chloride) = Fc1cc2cccc(Cl)c2[nH]1 + ClCl (chlorine)                         29.4